Vibrations, calculated (isolated molecules, harmonic):

**CO[C@@H](C)O[C@@H](F)N(CC(C)=O)c1cnc(C)n1CO, C12H20FN3O4**

Frequencies (harmonic, cm-1): 30, 38, 46, 58, 60, 66, 86, 102, 118, 124, 144, 156, 166, 170, 194, 213, 216, 235, 246, 264, 287, 296, 329, 342, 404, 427, 444, 481, 512, 519, 551, 585, 630, 667, 675, 690, 693, 708, 792, 800, 834, 860, 871, 916, 939, 951, 988, 998, 1002, 1023, 1067, 1068, 1079, 1092, 1111, 1126, 1131, 1165, 1174, 1188, 1193, 1224, 1230, 1254, 1261, 1287, 1295, 1333, 1379, 1387, 1394, 1398, 1405, 1411, 1413, 1429, 1434, 1439, 1464, 1470, 1472, 1478, 1482, 1485, 1491, 1494, 1501, 1502, 1506, 1522, 1522, 1553, 1617, 1768, 3023, 3040, 3041, 3044, 3044, 3056, 3068, 3102, 3105, 3108, 3113, 3133, 3136, 3140, 3154, 3159, 3160, 3168, 3261, 3636
Zero-point energy: 207.8 kcal/mol
Entropy at 298.15 K (vibrations below 60 cm^-1 counted as 60): 644.9 J/(mol K)
Rotational constants (GHz): 0.480, 0.244, 0.212

**CO[C@@](O)(CSC)c1ccc(Cl)cc1, C10H13ClO2S**

Frequencies (harmonic, cm-1): 39, 50, 57, 96, 97, 135, 154, 169, 194, 220, 239, 286, 311, 325, 367, 393, 418, 488, 496, 515, 562, 620, 639, 693, 718, 736, 768, 787, 845, 848, 856, 960, 974, 984, 992, 999, 1036, 1060, 1100, 1119, 1122, 1173, 1187, 1193, 1218, 1238, 1251, 1283, 1311, 1325, 1358, 1413, 1430, 1447, 1470, 1475, 1495, 1498, 1524, 1529, 1622, 1646, 3034, 3055, 3068, 3109, 3131, 3143, 3149, 3174, 3189, 3205, 3211, 3222, 3674
Zero-point energy: 134.3 kcal/mol
Entropy at 298.15 K (vibrations below 60 cm^-1 counted as 60): 514.1 J/(mol K)
Rotational constants (GHz): 1.346, 0.237, 0.232

**C#CCSC[C@@](C)(Sc1nnno1)P(C)C, C9H14N3OPS2**

Frequencies (harmonic, cm-1): 14, 35, 56, 66, 75, 84, 110, 140, 157, 164, 191, 201, 221, 228, 235, 246, 252, 256, 288, 311, 325, 334, 372, 416, 478, 519, 581, 649, 650, 654, 668, 686, 703, 725, 729, 732, 795, 832, 876, 884, 890, 926, 955, 964, 968, 976, 1023, 1060, 1076, 1102, 1178, 1206, 1256, 1264, 1272, 1298, 1320, 1334, 1415, 1439, 1460, 1463, 1467, 1473, 1477, 1481, 1490, 1499, 1513, 2173, 3030, 3036, 3044, 3054, 3058, 3114, 3117, 3118, 3120, 3124, 3129, 3132, 3137, 3461
Zero-point energy: 140.1 kcal/mol
Entropy at 298.15 K (vibrations below 60 cm^-1 counted as 60): 595.5 J/(mol K)
Rotational constants (GHz): 0.453, 0.301, 0.223

**C[C@@]1(C#N)CNC[C@@H](C(=O)O)[C@@H](O)[C@@H]1C=O, C10H14N2O4**

Frequencies (harmonic, cm-1): 35, 51, 70, 94, 126, 153, 166, 185, 205, 229, 250, 266, 278, 306, 327, 348, 375, 395, 417, 479, 532, 533, 593, 610, 632, 644, 660, 699, 736, 739, 769, 836, 880, 916, 928, 963, 973, 1006, 1038, 1052, 1082, 1103, 1121, 1165, 1177, 1187, 1194, 1223, 1242, 1276, 1304, 1316, 1325, 1344, 1377, 1390, 1396, 1415, 1420, 1423, 1438, 1465, 1480, 1494, 1502, 1507, 1539, 1779, 1788, 2275, 2943, 3024, 3042, 3048, 3058, 3061, 3073, 3113, 3115, 3125, 3133, 3539, 3761, 3773
Zero-point energy: 153.0 kcal/mol
Entropy at 298.15 K (vibrations below 60 cm^-1 counted as 60): 518.1 J/(mol K)
Rotational constants (GHz): 0.787, 0.432, 0.397

**C[C@@]1(C#N)CNC[C@@H](C(=O)O)[C@H](O)[C@@H]1C=O, C10H14N2O4**

Frequencies (harmonic, cm-1): 39, 75, 92, 113, 125, 166, 173, 186, 197, 236, 266, 284, 300, 308, 339, 365, 381, 404, 453, 462, 495, 548, 568, 592, 648, 681, 709, 759, 791, 826, 872, 898, 911, 924, 946, 952, 970, 1015, 1027, 1038, 1066, 1113, 1137, 1154, 1175, 1204, 1224, 1243, 1261, 1280, 1290, 1324, 1339, 1352, 1369, 1393, 1412, 1416, 1424, 1432, 1443, 1477, 1487, 1495, 1501, 1510, 1516, 1773, 1829, 2281, 2959, 3035, 3038, 3045, 3049, 3056, 3091, 3097, 3104, 3130, 3133, 3314, 3552, 3800
Zero-point energy: 153.6 kcal/mol
Entropy at 298.15 K (vibrations below 60 cm^-1 counted as 60): 507.0 J/(mol K)
Rotational constants (GHz): 0.792, 0.479, 0.410